Computed enthalpies of homolysis of OB(O)C1C=C(c2ccncc2)C1 (gas phase, 298.15 K, from a machine-learned potential, ±0.02 eV):

bond,radicals formed,enthalpy of homolysis (eV)
B-O,[OH] + O[B]C1C=C(c2ccncc2)C1,6.521
C-C,OB(O)C1C=[C]C1 + [c]1ccncc1,5.163
C-H,OB(O)C1C=C(c2[c]cncc2)C1 + [H],4.917
O-H,[O]B(O)C1C=C(c2ccncc2)C1 + [H],4.893
C-H,OB(O)C1[C]=C(c2ccncc2)C1 + [H],4.813
C-H,OB(O)C1C=C(c2c[c]ncc2)C1 + [H],4.653
C-H,OB(O)C1[CH]C(c2ccncc2)=C1 + [H],3.973
C-B,O[B]O + [CH]1C=C(c2ccncc2)C1,3.857
C-H,OB(O)[C]1C=C(c2ccncc2)C1 + [H],3.513